Bonds broken and formed (computed, gas phase, 298.15 K, bond dissociation enthalpies in kcal/mol, machine-learned potential, ±0.5 kcal/mol):

C=Cc1cc(C(C)C)on1 + BrBr -> CC(C)Br + C=Cc1cc(Br)on1; broken C-C in C=Cc1cc(C(C)C)on1 110.1, Br-Br in BrBr 46.0; formed C-Br in CC(C)Br 71.2, C-Br in C=Cc1cc(Br)on1 84.4; ΔH 156.1 - 155.6 = 0.5 kcal/mol